## Conformers (computed, isolated molecules, atoms numbered as in the SMILES, hydrogens last, ±0.4 kJ/mol)

### C=C[C@H](O/C=C\P(C)C)[S@](C)=O

conformer: shape | relative energy (kJ/mol)
1: C1-C2-C3-O4 2°; C2-C3-O4-C5 84°; C3-O4-C5-C6 -159°; C5-C6-P7-C8 -72°; C2-C3-S10-C11 61° | 0.0
2: C1-C2-C3-O4 -1°; C2-C3-O4-C5 164°; C3-O4-C5-C6 177°; C5-C6-P7-C8 -46°; C2-C3-S10-C11 60° | 5.2
3: C1-C2-C3-O4 -11°; C2-C3-O4-C5 -63°; C3-O4-C5-C6 177°; C5-C6-P7-C8 68°; C2-C3-S10-C11 173° | 8.2

### C#Cc1nc(Cc2ccccc2)c[nH]1

1: N4-C5-C6-C7 -80°; C5-C6-C7-C8 57° | 0.0
2: N4-C5-C6-C7 73°; C5-C6-C7-C8 -67° | 0.2
3: N4-C5-C6-C7 71°; C5-C6-C7-C8 -101° | 2.0

### N#C[C@](N)(Cl)CCN

1: C2-C3-N4-H9 176°; C2-C3-C6-C7 -61°; C3-C6-C7-N8 -74°; C6-C7-N8-H15 -168° | 0.0
2: C2-C3-N4-H9 -58°; C2-C3-C6-C7 53°; C3-C6-C7-N8 -178°; C6-C7-N8-H15 169° | 6.1
3: C2-C3-N4-H9 -57°; C2-C3-C6-C7 -60°; C3-C6-C7-N8 -74°; C6-C7-N8-H15 -62° | 6.4
4: C2-C3-N4-H9 -57°; C2-C3-C6-C7 -60°; C3-C6-C7-N8 177°; C6-C7-N8-H15 72° | 6.9
5: C2-C3-N4-H9 -58°; C2-C3-C6-C7 56°; C3-C6-C7-N8 -176°; C6-C7-N8-H15 -60° | 7.0

16
N#C[C@](N)(Cl)CCN conformer 1, 0.0 kJ/mol
N 0.191 2.800 -1.113
C -0.325 1.893 -0.616
C -0.943 0.716 0.016
N -1.334 -0.201 -0.994
Cl -2.380 1.386 0.960
C -0.003 0.081 1.038
C 1.306 -0.431 0.452
N 1.115 -1.661 -0.311
H -1.705 -1.047 -0.582
H -2.016 0.199 -1.623
H -0.542 -0.743 1.507
H 0.200 0.830 1.801
H 1.961 -0.661 1.292
H 1.788 0.373 -0.116
H 2.011 -2.083 -0.513
H 0.675 -1.452 -1.196

16
N#C[C@](N)(Cl)CCN conformer 2, 6.1 kJ/mol
N 0.532 -2.026 -2.187
C 0.660 -1.018 -1.636
C 0.786 0.260 -0.919
N 0.787 1.324 -1.856
Cl 2.385 0.133 0.002
C -0.338 0.440 0.094
C -0.516 -0.704 1.078
N -1.655 -0.404 1.942
H 1.536 1.237 -2.529
H 0.867 2.214 -1.384
H -1.260 0.572 -0.471
H -0.138 1.371 0.631
H 0.417 -0.875 1.621
H -0.743 -1.616 0.526
H -1.910 -1.221 2.478
H -1.408 0.313 2.612

16
N#C[C@](N)(Cl)CCN conformer 3, 6.4 kJ/mol
N 2.118 2.113 -0.573
C 1.574 1.097 -0.658
C 0.859 -0.186 -0.739
N 1.277 -1.019 0.336
Cl 1.324 -0.885 -2.384
C -0.652 0.027 -0.755
C -1.204 0.746 0.482
N -1.287 -0.016 1.718
H 2.278 -1.157 0.331
H 0.821 -1.919 0.276
H -0.887 0.603 -1.650
H -1.117 -0.955 -0.868
H -0.612 1.642 0.671
H -2.208 1.091 0.233
H -1.909 -0.805 1.612
H -0.376 -0.376 1.966

16
N#C[C@](N)(Cl)CCN conformer 4, 6.9 kJ/mol
N 2.683 0.337 1.471
C 2.013 -0.006 0.594
C 1.125 -0.434 -0.498
N 0.780 -1.798 -0.312
Cl 2.098 -0.154 -2.041
C -0.111 0.454 -0.584
C -0.947 0.443 0.688
N -2.060 1.374 0.522
H 1.597 -2.390 -0.254
H 0.192 -2.119 -1.069
H 0.198 1.473 -0.805
H -0.700 0.100 -1.434
H -1.251 -0.580 0.922
H -0.335 0.796 1.519
H -2.744 0.996 -0.121
H -2.537 1.510 1.402

### C=COC(=O)COC(F)(F)F

1: C1-C2-O3-C4 179°; C2-O3-C4-O5 1°; O3-C4-C6-O7 -177°; C4-C6-O7-C8 95°; C6-O7-C8-F9 -173° | 0.0
2: C1-C2-O3-C4 179°; C2-O3-C4-O5 0°; O3-C4-C6-O7 -180°; C4-C6-O7-C8 -180°; C6-O7-C8-F9 60° | 0.7
3: C1-C2-O3-C4 179°; C2-O3-C4-O5 2°; O3-C4-C6-O7 17°; C4-C6-O7-C8 89°; C6-O7-C8-F9 68° | 1.2
4: C1-C2-O3-C4 179°; C2-O3-C4-O5 0°; O3-C4-C6-O7 10°; C4-C6-O7-C8 -171°; C6-O7-C8-F9 -58° | 3.2

16
C=COC(=O)COC(F)(F)F conformer 1, 0.0 kJ/mol
C 0.478 2.919 2.016
C 0.099 1.668 1.802
O 0.495 1.030 0.637
C 0.092 -0.251 0.469
O -0.585 -0.875 1.228
C 0.676 -0.754 -0.833
O 0.251 -2.073 -1.118
C -0.828 -2.162 -1.913
F -1.197 -3.423 -1.970
F -1.852 -1.427 -1.476
F -0.565 -1.741 -3.157
H 0.169 3.415 2.921
H 1.087 3.454 1.304
H -0.507 1.069 2.462
H 1.759 -0.786 -0.735
H 0.429 -0.063 -1.638

16
C=COC(=O)COC(F)(F)F conformer 2, 0.7 kJ/mol
C 3.538 -0.767 0.847
C 2.612 -0.385 -0.019
O 1.290 -0.307 0.390
C 0.387 0.102 -0.532
O 0.630 0.404 -1.660
C -0.970 0.104 0.124
O -1.916 0.529 -0.842
C -3.178 0.585 -0.393
F -3.317 1.438 0.629
F -3.618 -0.602 0.040
F -3.950 0.984 -1.380
H 3.290 -1.017 1.867
H 4.564 -0.829 0.524
H 2.782 -0.119 -1.050
H -0.950 0.781 0.978
H -1.195 -0.902 0.477

16
C=COC(=O)COC(F)(F)F conformer 3, 1.2 kJ/mol
C -1.510 2.666 -0.554
C -1.656 1.455 -0.038
O -0.706 0.484 -0.320
C -0.888 -0.722 0.239
O -1.812 -1.042 0.934
C 0.191 -1.710 -0.153
O 1.361 -1.122 -0.704
C 2.298 -0.787 0.197
F 2.847 -1.862 0.775
F 3.247 -0.117 -0.423
F 1.811 -0.032 1.186
H -2.247 3.421 -0.336
H -0.672 2.912 -1.187
H -2.462 1.131 0.600
H -0.218 -2.351 -0.930
H 0.418 -2.324 0.716

16
C=COC(=O)COC(F)(F)F conformer 4, 3.2 kJ/mol
C 1.070 0.665 3.112
C 0.052 0.890 2.296
O 0.083 0.349 1.018
C -0.983 0.579 0.239
O -1.957 1.208 0.548
C -0.845 -0.017 -1.140
O 0.280 -0.884 -1.208
C 0.583 -1.303 -2.445
F -0.436 -1.940 -3.032
F 1.604 -2.130 -2.362
F 0.918 -0.293 -3.255
H 1.051 1.087 4.103
H 1.916 0.069 2.806
H -0.829 1.469 2.523
H -1.764 -0.557 -1.361
H -0.740 0.809 -1.844